# Calculated bond lengths and angles of CO[C@@H]1[C@H]2CCNC[C@@H]2CCC[C@H]1OC1CCCCC1 (isolated molecules, atoms numbered as in the SMILES, hydrogens last)

| bond | length (Å) |
| --- | --- |
| C1-O2 | 1.412 |
| O2-C3 | 1.418 |
| C3-C4 | 1.534 |
| C4-C5 | 1.530 |
| C5-C6 | 1.524 |
| C6-N7 | 1.459 |
| N7-C8 | 1.455 |
| C8-C9 | 1.533 |
| C9-C10 | 1.528 |
| C10-C11 | 1.529 |
| C11-C12 | 1.528 |
| C12-C13 | 1.521 |
| C13-O14 | 1.417 |
| O14-C15 | 1.425 |
| C15-C16 | 1.516 |
| C16-C17 | 1.526 |
| C17-C18 | 1.525 |
| C18-C19 | 1.525 |
| C19-C20 | 1.527 |
| C13-C3 | 1.549 |
| C20-C15 | 1.523 |
| C9-C4 | 1.535 |

| angle | value (degrees) |
| --- | --- |
| C1-O2-C3 | 113.1 |
| O2-C3-C4 | 107.7 |
| O2-C3-C13 | 110.0 |
| C4-C3-C13 | 111.3 |
| C3-C4-C5 | 111.8 |
| C3-C4-C9 | 114.6 |
| C5-C4-C9 | 108.2 |
| C4-C5-C6 | 110.8 |
| C5-C6-N7 | 114.1 |
| C6-N7-C8 | 111.3 |
| N7-C8-C9 | 115.0 |
| C8-C9-C10 | 110.0 |
| C8-C9-C4 | 108.8 |
| C10-C9-C4 | 116.7 |